Tautomeric equilibria, computed (isolated molecules, 298.15 K, ±0.02 eV)

| tautomer A | tautomer B | ΔH (A to B) (eV) | ΔG (A to B) (eV) | B at equilibrium (%) |
| --- | --- | --- | --- | --- |
| C#Cc1cc(=O)[nH]c(C(=N)O)n1 | C#Cc1cc(O)nc(C(N)=O)n1 | -0.247 | -0.270 | >99 |
| C#CC1=NC(C(N)=O)=NC(=O)C1 | C#Cc1cc(O)nc(C(N)=O)n1 | -1.058 | -1.026 | >99 |
| C#CC1=NC(C(=N)O)=NC(=O)C1 | C#Cc1cc(O)nc(C(N)=O)n1 | -1.507 | -1.496 | >99 |
| C#Cc1cc(=O)nc(C(=N)O)[nH]1 | C#Cc1cc(O)nc(C(N)=O)n1 | -0.504 | -0.519 | >99 |